## Computed bond dissociation enthalpies (isolated molecules, 298.15 K, ±1.9 kJ/mol)

### N#CCCSCCN

bond: radicals formed, bond dissociation enthalpy (kJ/mol)
- C-S: [CH2]CC#N + NCC[S], 309
- C-C: [CH2]C#N + [CH2]SCCN, 314
- C-S: N#CCC[S] + [CH2]CN, 315
- C-C: [CH2]SCCC#N + [CH2]N, 317
- C-N: [CH2]CSCCC#N + amino radical ([NH2]), 356
- C-H: N#CCCSC[CH]N + hydrogen atom ([H]), 374
- C-H: N#C[CH]CSCCN + hydrogen atom ([H]), 389
- C-H: N#CC[CH]SCCN + hydrogen atom ([H]), 390
- C-H: N#CCCS[CH]CN + hydrogen atom ([H]), 393
- N-H: N#CCCSCC[NH] + hydrogen atom ([H]), 418
- C-C: [C]#N + [CH2]CSCCN, 503

### N#CCCSCN

- C-S: N#CCC[S] + [CH2]N, 287
- C-S: [CH2]CC#N + NC[S], 310
- C-C: [CH2]C#N + [CH2]SCN, 313
- C-N: [CH2]SCCC#N + amino radical ([NH2]), 334
- C-H: N#CCCS[CH]N + hydrogen atom ([H]), 370
- C-H: N#C[CH]CSCN + hydrogen atom ([H]), 383
- C-H: N#CC[CH]SCN + hydrogen atom ([H]), 391
- N-H: N#CCCSC[NH] + hydrogen atom ([H]), 418
- C-C: [C]#N + [CH2]CSCN, 499

### N#CCSCBr

- C-Br: [CH2]SCC#N + bromine atom ([Br]), 266
- C-S: [CH2]C#N + [S]CBr, 277
- C-S: N#CC[S] + [CH2]Br, 313
- C-H: N#C[CH]SCBr + hydrogen atom ([H]), 365
- C-H: N#CCS[CH]Br + hydrogen atom ([H]), 397
- C-C: [C]#N + [CH2]SCBr, 468

### N#CCSCC(=O)O

- C-S: [CH2]C#N + O=C(O)C[S], 279
- C-S: N#CC[S] + [CH2]C(=O)O, 297
- C-C: [CH2]SCC#N + O=[C]O, 357
- C-H: N#C[CH]SCC(=O)O + hydrogen atom ([H]), 362
- C-H: N#CCS[CH]C(=O)O + hydrogen atom ([H]), 368
- C-O: N#CCSC[C]=O + hydroxyl radical ([OH]), 454
- O-H: N#CCSCC([O])=O + hydrogen atom ([H]), 461
- C-C: [C]#N + [CH2]SCC(=O)O, 469

### N#CCSCC(N)=O

- C-S: [CH2]C#N + NC(=O)C[S], 269
- C-S: N#CC[S] + [CH2]C(N)=O, 303
- C-C: [CH2]SCC#N + N[C]=O, 339
- C-H: N#C[CH]SCC(N)=O + hydrogen atom ([H]), 353
- C-H: N#CCS[CH]C(N)=O + hydrogen atom ([H]), 371
- C-N: N#CCSC[C]=O + amino radical ([NH2]), 413
- C-C: [C]#N + [CH2]SCC(N)=O, 463
- N-H: N#CCSCC([NH])=O + hydrogen atom ([H]), 473

### N#CCSCC=O

- C-S: [CH2]C#N + O=CC[S], 274
- C-S: N#CC[S] + [CH2]C=O, 287
- C-C: [CH2]SCC#N + formyl radical ([CH]=O), 322
- C-H: N#CCS[CH]C=O + hydrogen atom ([H]), 356
- C-H: N#C[CH]SCC=O + hydrogen atom ([H]), 362
- C-H: N#CCSC[C]=O + hydrogen atom ([H]), 373
- C-C: [C]#N + [CH2]SCC=O, 465

### N#CCSCCN

- C-S: [CH2]C#N + NCC[S], 275
- C-C: [CH2]SCC#N + [CH2]N, 327
- C-S: N#CC[S] + [CH2]CN, 327
- C-H: N#C[CH]SCCN + hydrogen atom ([H]), 355
- C-N: [CH2]CSCC#N + amino radical ([NH2]), 359
- C-H: N#CCSC[CH]N + hydrogen atom ([H]), 374
- C-H: N#CCS[CH]CN + hydrogen atom ([H]), 395
- N-H: N#CCSCC[NH] + hydrogen atom ([H]), 419
- C-C: [C]#N + [CH2]SCCN, 469

### N#CCSCCc1ccccc1

- C-S: [CH2]C#N + [S]CCc1ccccc1, 280
- C-C: [CH2]SCC#N + benzyl radical ([CH2]c1ccccc1), 308
- C-S: N#CC[S] + [CH2]Cc1ccccc1, 329
- C-H: N#C[CH]SCCc1ccccc1 + hydrogen atom ([H]), 354
- C-H: N#CCSC[CH]c1ccccc1 + hydrogen atom ([H]), 374
- C-H: N#CCS[CH]Cc1ccccc1 + hydrogen atom ([H]), 403
- C-C: [CH2]CSCC#N + phenyl radical ([c]1ccccc1), 432
- C-H: N#CCSCCc1c[c]ccc1 + hydrogen atom ([H]), 471
- C-C: [C]#N + [CH2]SCCc1ccccc1, 472
- C-H: N#CCSCCc1[c]cccc1 + hydrogen atom ([H]), 473
- C-H: N#CCSCCc1cc[c]cc1 + hydrogen atom ([H]), 473